Geometry and vibrations of COC1CCCCCCC1, C9H18O, calculated (gas phase, Å, at the energy minimum)

Harmonic vibrations (cm^-1): 58, 82, 172, 193, 207, 218, 259, 274, 331, 353, 401, 430, 489, 527, 583, 740, 777, 805, 824, 855, 886, 896, 977, 984, 994, 1036, 1080, 1106, 1120, 1138, 1142, 1151, 1172, 1186, 1203, 1223, 1249, 1270, 1289, 1299, 1322, 1350, 1367, 1383, 1389, 1392, 1395, 1402, 1409, 1419, 1480, 1483, 1487, 1490, 1494, 1499, 1503, 1514, 1519, 1523, 2968, 2996, 3008, 3019, 3025, 3038, 3040, 3046, 3053, 3055, 3059, 3061, 3069, 3079, 3083, 3094, 3102, 3132
Zero-point energy: 7.112 eV
Entropy at 298.15 K (vibrations below 60 cm^-1 counted as 60): 416.1 J/(mol K)
Rotational constants (GHz): 2.111, 0.922, 0.724

28
C9H18O
C -0.0580 -2.1131 -2.8085
O -0.5752 -1.7760 -1.5439
C -0.3667 -0.4091 -1.1884
C -1.4766 -0.0584 -0.2056
C -1.3033 -0.6258 1.2103
C -0.8081 0.3684 2.2616
C 0.5956 0.9558 2.1043
C 0.7977 1.8562 0.8770
C 1.4854 1.1838 -0.3167
C 1.0509 -0.2371 -0.6612
H -0.5410 -1.5279 -3.5976
H 1.0223 -1.9587 -2.8729
H -0.2673 -3.1672 -2.9692
H -0.4942 0.2071 -2.0895
H -1.5935 1.0246 -0.1622
H -2.3938 -0.4492 -0.6463
H -0.6531 -1.5026 1.1799
H -2.2715 -0.9928 1.5540
H -0.8578 -0.1240 3.2359
H -1.5180 1.2009 2.3064
H 0.7942 1.5434 3.0024
H 1.3381 0.1532 2.1057
H 1.4139 2.7113 1.1601
H -0.1633 2.2774 0.5802
H 1.3783 1.8220 -1.1984
H 2.5561 1.1446 -0.1028
H 1.7382 -0.6170 -1.4191
H 1.1707 -0.8896 0.2045